## Deprotonation enthalpies (computed, isolated molecules, 298.15 K, from a machine-learned potential, ±0.5 kcal/mol)

### O=CC1CCCC(CO)O1

ion formed,atom,deprotonation enthalpy (kcal/mol)
O=C[C-]1CCCC(CO)O1,C,359.7
O=CC1CCCC(C[O-])O1,O,369.4

### COC(=O)C1CN(N)CCO1

ion formed,atom,deprotonation enthalpy (kcal/mol)
COC(=O)[C-]1CN(N)CCO1,C,366.1
COC(=O)C1CN([NH-])CCO1,N,384.4

### COOC(=O)Cc1cccs1

ion formed,atom,deprotonation enthalpy (kcal/mol)
COOC(=O)[CH-]c1cccs1,C,345.9

### O=C(Br)CC(F)F

ion formed,atom,deprotonation enthalpy (kcal/mol)
O=C(Br)[CH-]C(F)F,C,331.3

### CC(=N)OCC(C)=O

ion formed,atom,deprotonation enthalpy (kcal/mol)
CC(=N)O[CH-]C(C)=O,C,359.3
[CH2-]C(=O)COC(C)=N,C,359.4